Calculated conformers (gas phase, atoms numbered as in the SMILES, hydrogens last, ±0.1 kcal/mol):

c1ccc(NCc2ccsn2)cc1:

conformer: shape, ΔE (kcal/mol)
1: C3-C4-N5-C6 -18°; C4-N5-C6-C7 -167°; N5-C6-C7-C8 -157°, 0.00
2: C3-C4-N5-C6 -16°; C4-N5-C6-C7 79°; N5-C6-C7-C8 33°, 0.01
3: C3-C4-N5-C6 -162°; C4-N5-C6-C7 -83°; N5-C6-C7-C8 -18°, 0.07
4: C3-C4-N5-C6 -17°; C4-N5-C6-C7 -57°; N5-C6-C7-C8 -30°, 0.42
5: C3-C4-N5-C6 -15°; C4-N5-C6-C7 -65°; N5-C6-C7-C8 -2°, 0.54

N#C[C@H]1O[C@H]1C1CCC1:

1: O4-C5-C6-C7 167°, 0.00
2: O4-C5-C6-C7 176°, 0.78
3: O4-C5-C6-C7 25°, 2.00
4: O4-C5-C6-C7 51°, 2.88

C#CC[C@H]1NC(=O)[C@H]1CC(C)=O:

1: C2-C3-C4-N5 64°; C6-C8-C9-C10 175°; C8-C9-C10-C11 170°, 0.00
2: C2-C3-C4-N5 -42°; C6-C8-C9-C10 174°; C8-C9-C10-C11 169°, 0.56
3: C2-C3-C4-N5 -42°; C6-C8-C9-C10 173°; C8-C9-C10-C11 179°, 0.58
4: C2-C3-C4-N5 66°; C6-C8-C9-C10 -80°; C8-C9-C10-C11 103°, 1.68

C#CC[C@H]1NC(=O)[C@@H]1CC(C)=O:

1: C2-C3-C4-N5 66°; C6-C8-C9-C10 -170°; C8-C9-C10-C11 -174°, 0.00
2: C2-C3-C4-N5 -51°; C6-C8-C9-C10 -170°; C8-C9-C10-C11 -171°, 0.73
3: C2-C3-C4-N5 -51°; C6-C8-C9-C10 -168°; C8-C9-C10-C11 -175°, 0.74
4: C2-C3-C4-N5 -169°; C6-C8-C9-C10 -46°; C8-C9-C10-C11 168°, 1.50
5: C2-C3-C4-N5 66°; C6-C8-C9-C10 -48°; C8-C9-C10-C11 100°, 1.88

O=C(NCF)NOC(F)(F)F:

1: O1-C2-N3-C4 8°; C2-N3-C4-F5 88°; O1-C2-N6-O7 -158°; C2-N6-O7-C8 -126°; N6-O7-C8-F9 -60°, 0.00
2: O1-C2-N3-C4 9°; C2-N3-C4-F5 90°; O1-C2-N6-O7 156°; C2-N6-O7-C8 127°; N6-O7-C8-F9 60°, 0.27
3: O1-C2-N3-C4 177°; C2-N3-C4-F5 71°; O1-C2-N6-O7 10°; C2-N6-O7-C8 -115°; N6-O7-C8-F9 -63°, 3.53
4: O1-C2-N3-C4 -164°; C2-N3-C4-F5 -99°; O1-C2-N6-O7 -136°; C2-N6-O7-C8 -152°; N6-O7-C8-F9 63°, 5.39